Calculated reaction energies (isolated molecules, 298.15 K, from a machine-learned potential, ±3 kJ/mol)

reaction	type	heat of reaction (kJ/mol)	ΔG (kJ/mol)
C#Cc1cnc(C2CC2)cn1 + ClCl (chlorine) → C#Cc1cnc(C2CC2Cl)cn1 + Cl (hydrogen chloride)	chlorination of a saturated carbon	-116	-114
C#Cc1cnc(C2CC2)cn1 + C (methane) → C#C (acetylene) + Cc1cnc(C2CC2)cn1	exchange of groups with methane	19	17
C#Cc1cnc(C2CC2)cn1 + [H][H] (hydrogen) → C#Cc1cnc(CCC)cn1	opening of the three-membered ring with hydrogen	-143	-111
C#Cc1cnc(C2CC2)cn1 + [H][H] (hydrogen) → C#Cc1cnc(C(C)C)cn1	opening of the three-membered ring with hydrogen	-148	-116
C#Cc1cnc(C2CC2)cn1 + ClCl (chlorine) → C#Cc1cnc(C2(Cl)CC2)cn1 + Cl (hydrogen chloride)	chlorination of a saturated carbon	-114	-111
C#Cc1cnc(C2CC2)cn1 + ClCl (chlorine) → C#Cc1ncc(C2CC2)nc1Cl + Cl (hydrogen chloride)	chlorination of the aromatic ring	-123	-120
C#Cc1cnc(C2CC2)cn1 + ClCl (chlorine) → C#Cc1cnc(C2CC2)c(Cl)n1 + Cl (hydrogen chloride)	chlorination of the aromatic ring	-123	-121
C#Cc1cnc(C2CC2)cn1 + [H][H] (hydrogen) → C=Cc1cnc(C2CC2)cn1	hydrogenation of the C#C bond to C=C	-185	-147
CC1CCCc2nnc(C=Nc3snnc3OC(F)(F)F)nc21 + ClCl (chlorine) → CC1(Cl)CCCc2nnc(C=Nc3snnc3OC(F)(F)F)nc21 + Cl (hydrogen chloride)	chlorination of a saturated carbon	-129	-124
CC1CCCc2nnc(C=Nc3snnc3OC(F)(F)F)nc21 + ClCl (chlorine) → CC1CCC(Cl)c2nnc(C=Nc3snnc3OC(F)(F)F)nc21 + Cl (hydrogen chloride)	chlorination of a saturated carbon	-116	-113
CC1CCCc2nnc(C=Nc3snnc3OC(F)(F)F)nc21 + [H][H] (hydrogen) → CC1CCCc2nnc(CNc3snnc3OC(F)(F)F)nc21	hydrogenation of the C=N bond	-114	-78
CC1CCCc2nnc(C=Nc3snnc3OC(F)(F)F)nc21 + C (methane) → C=Nc1snnc1OC(F)(F)F + Cc1nnc2c(n1)C(C)CCC2	exchange of groups with methane	27	8